Enthalpies of isomers of C8H10N2O, computed (isolated molecules, 298.15 K, machine-learned potential, ±0.5 kcal/mol)

| isomer | ΔH relative to the lowest isomer listed (kcal/mol) |
| --- | --- |
| CC#CCOC(=N)CCC#N | 65.3 |
| CC(=O)Nc1ncccc1C | 0.0 |
| CN(C)c1cccc(C=O)n1 | 25.3 |
| CCc1ccc(C(C)=O)nn1 | 34.4 |
| COc1cnc(C2CC2)cn1 | 43.9 |